Electron affinities of radicals, computed (isolated molecules, 298.15 K, from a machine-learned potential, ±0.5 kcal/mol)

radical	anion	electron affinity (kcal/mol)
C=CCOC(=O)[C](O)CO	C=CCOC(=O)[C-](O)CO	36.8
C=CCOC(=O)C([O])CO	C=CCOC(=O)C([O-])CO	66.8
C=CCOC(=O)C(O)C[O]	C=CCOC(=O)C(O)C[O-]	62.6
C=CCOC(=O)[C](O)N(C)C	C=CCOC(=O)[C-](O)N(C)C	24.8
C=CCOC(=O)C([O])N(C)C	C=CCOC(=O)C([O-])N(C)C	61.2
C=CCOC(=O)[C](O)NC(C)=O	C=CCOC(=O)[C-](O)NC(C)=O	34.6
C=CCOC(=O)C([O])NC(C)=O	C=CCOC(=O)C([O-])NC(C)=O	68.0
C=CCOC(=O)C(O)[N]C(C)=O	C=CCOC(=O)C(O)[N-]C(C)=O	74.5
[CH2]C(=O)NC(O)C(=O)OCC=C	C=CCOC(=O)C(O)NC([CH2-])=O	51.4
C=CCOC(=O)[C](O)OC(C)=O	C=CCOC(=O)[C-](O)OC(C)=O	32.9
[CH2]C(=O)OC(O)C(=O)OCC=C	C=CCOC(=O)C(O)OC([CH2-])=O	53.8